Bond strengths, calculated (gas phase, 298.15 K, some bonds left out, machine-learned potential, ±0.03 eV):

COC(=O)C1OCCS1:

bond	radicals formed	bond dissociation enthalpy (eV)
C-H	COC(=O)[C]1OCCS1 + [H]	3.612
C-C	CO[C]=O + [CH]1OCCS1	3.630
C-H	COC(=O)C1OC[CH]S1 + [H]	4.045
C-H	COC(=O)C1O[CH]CS1 + [H]	4.169
C-O	C[O] + O=[C]C1OCCS1	4.305
C-H	[CH2]OC(=O)C1OCCS1 + [H]	4.325

COC(=O)C1SCC(C)(S)C1(N)C=O:

bond	radicals formed	bond dissociation enthalpy (eV)
C-S	COC(=O)C1SC[C](C)C1(N)C=O + [SH]	3.072
C-C	COC(=O)C1SCC(C)(S)[C]1N + [CH]=O	3.137
C-N	COC(=O)C1SCC(C)(S)[C]1C=O + [NH2]	3.350
C-H	COC(=O)[C]1SCC(C)(S)C1(N)C=O + [H]	3.486
C-C	CO[C]=O + CC1(S)CS[CH]C1(N)C=O	3.489
C-C	COC(=O)C1SC[C](S)C1(N)C=O + [CH3]	3.616
C-O	[CH3] + CC1(S)CSC(C([O])=O)C1(N)C=O	3.771
S-H	COC(=O)C1SCC(C)([S])C1(N)C=O + [H]	3.803
C-H	COC(=O)C1SCC(C)(S)C1(N)[C]=O + [H]	3.868
C-H	COC(=O)C1S[CH]C(C)(S)C1(N)C=O + [H]	3.934
C-H	[CH2]OC(=O)C1SCC(C)(S)C1(N)C=O + [H]	4.337
C-O	C[O] + CC1(S)CSC([C]=O)C1(N)C=O	4.353
C-H	[CH2]C1(S)CSC(C(=O)OC)C1(N)C=O + [H]	4.385
N-H	COC(=O)C1SCC(C)(S)C1([NH])C=O + [H]	4.423

COC(=O)C=Cc1nc(O)nnc1S(N)(=O)=O:

bond	radicals formed	bond dissociation enthalpy (eV)
C-S	COC(=O)C=Cc1[c]nnc(O)n1 + N[S](=O)=O	3.356
N-S	COC(=O)C=Cc1nc(O)nnc1[S](=O)=O + [NH2]	3.505
C-O	C[O] + NS(=O)(=O)c1nnc(O)nc1C=C[C]=O	3.760
C-O	[CH3] + NS(=O)(=O)c1nnc(O)nc1C=CC([O])=O	3.862
O-H	COC(=O)C=Cc1nc([O])nnc1S(N)(=O)=O + [H]	4.294
C-H	[CH2]OC(=O)C=Cc1nc(O)nnc1S(N)(=O)=O + [H]	4.312
C-C	CO[C]=O + [CH]=Cc1nc(O)nnc1S(N)(=O)=O	4.590
C-H	COC(=O)C=[C]c1nc(O)nnc1S(N)(=O)=O + [H]	4.682
N-H	COC(=O)C=Cc1nc(O)nnc1S([NH])(=O)=O + [H]	4.699
C-H	COC(=O)[C]=Cc1nc(O)nnc1S(N)(=O)=O + [H]	4.960
C-C	[CH]=CC(=O)OC + NS(=O)(=O)c1[c]nc(O)nn1	4.974
C-O	COC(=O)C=Cc1n[c]nnc1S(N)(=O)=O + [OH]	5.169

COC(=O)CC(=O)N(C)c1cnno1:

bond	radicals formed	bond dissociation enthalpy (eV)
C-N	COC(=O)CC(=O)[N]c1cnno1 + [CH3]	3.371
C-N	COC(=O)C[C]=O + C[N]c1cnno1	3.445
C-C	[CH2]C(=O)OC + CN([C]=O)c1cnno1	3.572
C-C	CO[C]=O + [CH2]C(=O)N(C)c1cnno1	3.847
C-O	[CH3] + CN(C(=O)CC([O])=O)c1cnno1	3.910
C-H	COC(=O)[CH]C(=O)N(C)c1cnno1 + [H]	4.164
C-H	[CH2]N(C(=O)CC(=O)OC)c1cnno1 + [H]	4.222
C-H	[CH2]OC(=O)CC(=O)N(C)c1cnno1 + [H]	4.348
C-O	C[O] + CN(C(=O)C[C]=O)c1cnno1	4.416
C-H	COC(=O)CC(=O)N(C)c1[c]nno1 + [H]	5.301

COC(=O)CC(C)(C)c1cccc(S(C)(=O)=O)c1:

bond	radicals formed	bond dissociation enthalpy (eV)
C-S	COC(=O)CC(C)(C)c1cccc([S](=O)=O)c1 + [CH3]	3.125
C-C	[CH2]C(=O)OC + C[C](C)c1cccc(S(C)(=O)=O)c1	3.132
C-S	COC(=O)CC(C)(C)c1c[c]ccc1 + C[S](=O)=O	3.648
C-O	[CH3] + CC(C)(CC([O])=O)c1cccc(S(C)(=O)=O)c1	3.804
C-C	CO[C]=O + [CH2]C(C)(C)c1cccc(S(C)(=O)=O)c1	4.092
C-H	COC(=O)[CH]C(C)(C)c1cccc(S(C)(=O)=O)c1 + [H]	4.126
C-C	COC(=O)C[C](C)C + CS(=O)(=O)c1c[c]ccc1	4.324
C-H	[CH2]OC(=O)CC(C)(C)c1cccc(S(C)(=O)=O)c1 + [H]	4.328
C-O	C[O] + CC(C)(C[C]=O)c1cccc(S(C)(=O)=O)c1	4.363
C-H	[CH2]C(C)(CC(=O)OC)c1cccc(S(C)(=O)=O)c1 + [H]	4.438
C-H	[CH2]S(=O)(=O)c1cccc(C(C)(C)CC(=O)OC)c1 + [H]	4.523
C-H	COC(=O)CC(C)(C)c1[c]ccc(S(C)(=O)=O)c1 + [H]	4.827
C-H	COC(=O)CC(C)(C)c1[c]c(S(C)(=O)=O)ccc1 + [H]	4.891
C-H	COC(=O)CC(C)(C)c1c[c]cc(S(C)(=O)=O)c1 + [H]	4.895
C-H	COC(=O)CC(C)(C)c1cc[c]c(S(C)(=O)=O)c1 + [H]	4.987

COC(=O)CC(C)(C)c1cccc2n[nH]cc12:

bond	radicals formed	bond dissociation enthalpy (eV)
C-C	[CH2]C(=O)OC + C[C](C)c1cccc2n[nH]cc12	2.995
C-C	COC(=O)C[C](C)c1cccc2n[nH]cc12 + [CH3]	3.178
C-O	[CH3] + CC(C)(CC([O])=O)c1cccc2n[nH]cc12	3.796
C-C	CO[C]=O + [CH2]C(C)(C)c1cccc2n[nH]cc12	4.042
N-H	COC(=O)CC(C)(C)c1cccc2c1=C[N]N=2 + [H]	4.086
C-H	COC(=O)[CH]C(C)(C)c1cccc2n[nH]cc12 + [H]	4.105
C-C	COC(=O)C[C](C)C + [c]1cccc2n[nH]cc12	4.266
C-H	[CH2]OC(=O)CC(C)(C)c1cccc2n[nH]cc12 + [H]	4.318
C-O	C[O] + CC(C)(C[C]=O)c1cccc2n[nH]cc12	4.362
C-H	[CH2]C(C)(CC(=O)OC)c1cccc2n[nH]cc12 + [H]	4.392
C-H	COC(=O)CC(C)(C)c1[c]ccc2n[nH]cc12 + [H]	4.821
C-H	COC(=O)CC(C)(C)c1c[c]cc2n[nH]cc12 + [H]	4.881
C-H	COC(=O)CC(C)(C)c1cc[c]c2n[nH]cc12 + [H]	4.967
C-H	COC(=O)CC(C)(C)c1cccc2n[nH][c]c12 + [H]	5.130

COC(=O)CC(N)Oc1nnnn1C:

bond	radicals formed	bond dissociation enthalpy (eV)
C-O	COC(=O)C[CH]N + Cn1nnnc1[O]	3.050
C-C	[CH2]C(=O)OC + Cn1nnnc1O[CH]N	3.789
C-N	COC(=O)CC(N)OC1=NN=N[N]1 + [CH3]	3.815
C-O	[CH3] + Cn1nnnc1OC(N)CC([O])=O	3.871
C-C	CO[C]=O + [CH2]C(N)Oc1nnnn1C	4.124
C-N	COC(=O)C[CH]Oc1nnnn1C + [NH2]	4.163
C-H	[CH2]n1nnnc1OC(N)CC(=O)OC + [H]	4.172
C-H	COC(=O)[CH]C(N)Oc1nnnn1C + [H]	4.258
C-H	COC(=O)C[C](N)Oc1nnnn1C + [H]	4.289
C-H	[CH2]OC(=O)CC(N)Oc1nnnn1C + [H]	4.328
C-O	C[O] + Cn1nnnc1OC(N)C[C]=O	4.399
N-H	COC(=O)CC([NH])Oc1nnnn1C + [H]	4.590
C-O	COC(=O)CC(N)[O] + Cn1[c]nnn1	5.032